Reaction enthalpies from bond strengths, computed (gas phase, 298.15 K, bond dissociation enthalpies in kcal/mol, ±0.5 kcal/mol):

NNC1(S)CCNCC1 + chlorine, ClCl -> NNC1(S)CCNCC1Cl + hydrogen chloride, Cl: ΔH -31.8 kcal/mol
  broken: C-H in NNC1(S)CCNCC1 98.3, Cl-Cl in chlorine, ClCl 57.8
  formed: C-Cl in NNC1(S)CCNCC1Cl 84.9, H-Cl in hydrogen chloride, Cl 103.0

NNC1CC(N)(CO)C1 + ammonia, N -> hydroxylamine, NO + CC1(N)CC(NN)C1: ΔH 38.8 kcal/mol
  broken: O-C in NNC1CC(N)(CO)C1 96.9, N-H in ammonia, N 107.2
  formed: O-N in hydroxylamine, NO 63.6, C-H in CC1(N)CC(NN)C1 101.7

NNC1CCCC(F)C1 + hydrogen bromide, Br -> NBr + NC1CCCC(F)C1: ΔH -0.5 kcal/mol
  broken: N-N in NNC1CCCC(F)C1 64.9, Br-H in hydrogen bromide, Br 87.2
  formed: N-Br in NBr 52.1, N-H in NC1CCCC(F)C1 100.5